A relaxed molecule, calculated positions (Å). Atoms in the order of the SMILES, hydrogens last

**C=C[C@@H](S/C=C\[C@H]1CO1)c1ccncc1**

Bonds of each atom but hydrogen, with their lengths:
C1: C2 1.332, H16 1.082, H17 1.079
C2: C1 1.332, C3 1.501, H18 1.084
C3: C2 1.501, S4 1.831, C10 1.507, H19 1.090
S4: C3 1.831, C5 1.754
C5: S4 1.754, C6 1.338, H20 1.082
C6: C5 1.338, C7 1.470, H21 1.083
C7: C6 1.470, C8 1.465, O9 1.435, H22 1.084
C8: C7 1.465, O9 1.424, H23 1.083, H24 1.083
O9: C7 1.435, C8 1.424
C10: C3 1.507, C11 1.390, C15 1.392
C11: C10 1.390, C12 1.391, H25 1.082
C12: C11 1.391, N13 1.332, H26 1.083
N13: C12 1.332, C14 1.336
C14: N13 1.336, C15 1.389, H27 1.083
C15: C10 1.392, C14 1.389, H28 1.082

Positions:
C1 -2.221 0.550 -3.039
C2 -1.989 -0.099 -1.899
C3 -0.667 -0.067 -1.189
S4 -0.938 0.864 0.364
C5 0.631 0.683 1.127
C6 1.209 1.642 1.860
C7 0.677 2.999 2.053
C8 0.793 3.673 3.349
O9 1.666 4.015 2.277
C10 -0.136 -1.455 -0.937
C11 1.044 -1.878 -1.537
C12 1.500 -3.171 -1.301
N13 0.867 -4.049 -0.524
C14 -0.267 -3.635 0.049
C15 -0.802 -2.364 -0.119
H16 -1.451 1.144 -3.513
H17 -3.184 0.500 -3.524
H18 -2.771 -0.688 -1.434
H19 0.051 0.489 -1.791
H20 1.092 -0.292 1.040
H21 2.143 1.424 2.364
H22 -0.129 3.300 1.394
H23 0.070 4.433 3.617
H24 1.264 3.149 4.172
H25 1.606 -1.212 -2.179
H26 2.421 -3.513 -1.757
H27 -0.770 -4.356 0.681
H28 -1.711 -2.085 0.397